## Computed enthalpies of homolysis of COCOC(=O)CC(=O)OC (isolated molecules, 298.15 K, from a machine-learned potential, ±2 kJ/mol)

bond  radicals formed              enthalpy of homolysis (kJ/mol)
C-O   COCOC(=O)C[C]=O + C[O]       422
C-H   [CH2]OC(=O)CC(=O)OCOC + [H]  418
C-H   [CH2]OCOC(=O)CC(=O)OC + [H]  416
C-H   CO[CH]OC(=O)CC(=O)OC + [H]   416
C-H   COCOC(=O)[CH]C(=O)OC + [H]   410
C-O   COC[O] + COC(=O)C[C]=O       408
C-O   [CH2]OC + COC(=O)CC([O])=O   384
C-O   C[O] + [CH2]OC(=O)CC(=O)OC   377
C-O   COCOC(=O)CC([O])=O + [CH3]   374
C-C   [CH2]C(=O)OCOC + CO[C]=O     371
C-C   COCO[C]=O + [CH2]C(=O)OC     363
C-O   [CH3] + COC(=O)CC(=O)OC[O]   350